Relaxed molecules, calculated positions (Å). Atoms in no particular order

atom x y z
Si1 0.60 -1.25 0.52
Br2 -2.81 -0.39 0.19
C3 -1.23 2.88 -0.85
H4 -2.65 2.70 0.70
H5 0.98 0.45 -1.84
H6 0.82 2.82 -1.40
C7 2.47 -1.17 0.42
H8 2.87 -0.44 1.12
C9 0.04 0.80 -1.41
H10 0.52 -3.49 -0.50
H11 -0.76 0.27 -1.91
H12 -0.99 -1.75 2.36
C13 0.01 -2.54 -0.69
H14 0.52 -2.64 2.56
C15 -1.36 0.91 0.65
C16 -1.81 2.25 0.17
H17 -1.37 0.86 1.74
H18 0.45 -0.93 2.97
H19 0.70 1.15 0.59
C20 0.10 -1.68 2.26
H21 2.91 -2.13 0.66
H22 -1.58 3.87 -1.11
C23 -0.11 2.30 -1.65
H24 2.80 -0.89 -0.58
H25 -1.06 -2.71 -0.62
C26 -0.02 0.49 0.09
H27 -0.29 2.50 -2.71
H28 0.24 -2.25 -1.72

SMILES: C[Si](C)(C)[C@H]1CCC=C[C@H]1Br

---

atom x y z
C1 -2.32 -2.91 1.26
H2 1.92 3.77 -1.54
C3 0.26 1.21 -0.59
C4 -2.41 -1.71 0.43
H5 -3.11 -1.02 0.89
C6 -1.03 -1.04 0.29
H7 -0.35 3.22 -0.45
C8 1.12 -2.28 0.05
H9 -0.65 -0.79 1.28
N10 -2.24 -3.86 1.92
O11 2.14 3.96 0.44
C12 0.48 2.53 -0.56
H13 -0.37 -2.23 -1.43
H14 1.43 -1.96 1.03
H15 2.59 2.33 -0.77
S16 -1.34 0.52 -0.61
C17 1.84 3.12 -0.66
H18 2.04 3.44 1.24
H19 1.79 -2.91 -0.51
C20 -0.06 -1.91 -0.45
H21 -2.79 -1.98 -0.55
H22 1.08 0.51 -0.69

SMILES: C=C[C@H](CC#N)S/C=C/CO